Proton affinities, calculated (isolated molecules, 298.15 K, ±0.5 kcal/mol):

CN(C)C1CCCC(C#N)C1

ion formed	atom	proton affinity (kcal/mol)
C[NH+](C)C1CCCC(C#N)C1	N	227.8
CN(C)C1CCCC(C#[NH+])C1	N	197.9

O=CC1=NOCC1

ion formed	atom	proton affinity (kcal/mol)
O=CC1=[NH+]OCC1	N	195.2
[OH+]=CC1=NOCC1	O	192.1
O=CC1=N[OH+]CC1	O	178.3

OC(Cl)C(F)C1CCCc2nncnc2CC1

ion formed	atom	proton affinity (kcal/mol)
OC(Cl)C(F)C1CCCc2n[nH+]cnc2CC1	N	218.4
OC(Cl)C(F)C1CCCc2[nH+]ncnc2CC1	N	216.8
OC(Cl)C(F)C1CCCc2nnc[nH+]c2CC1	N	208.6
[OH2+]C(Cl)C(F)C1CCCc2nncnc2CC1	O	174.5

NCS(=O)(=O)NCBr

ion formed	atom	proton affinity (kcal/mol)
[NH3+]CS(=O)(=O)NCBr	N	209.0
NCS(=O)(=[OH+])NCBr	O	190.5

CC(=O)c1ccc(C2CC2)[nH]1

ion formed	atom	proton affinity (kcal/mol)
CC(=[OH+])c1ccc(C2CC2)[nH]1	O	222.2

CC(=O)Nc1ccc2c(C)c[nH]c2c1

ion formed	atom	proton affinity (kcal/mol)
CC(=[OH+])Nc1ccc2c(C)c[nH]c2c1	O	220.8

Cc1cccc(NCS(C)(=O)=O)c1

ion formed	atom	proton affinity (kcal/mol)
Cc1cccc([NH2+]CS(C)(=O)=O)c1	N	211.8